Calculated electron affinities of radicals (gas phase, 298.15 K, from a machine-learned potential, ±1.9 kJ/mol)

radical	anion	electron affinity (kJ/mol)
O=C1[N]CC1C(F)F	O=C1[N-]CC1C(F)F	303.8
O=C1NC[C]1C(F)F	O=C1NC[C-]1C(F)F	238.3